## Calculated conformers (isolated molecules, atoms numbered as in the SMILES, hydrogens last, ±0.4 kJ/mol)

### NN[C@H]1CC[C@@H](Br)[C@H](SCOC(F)(F)F)[C@@H]1N

conformer,shape,energy above the lowest (kJ/mol)
1,H18-N1-N2-C3 -151°; N1-N2-C3-C4 74°; C6-C8-S9-C10 100°; C8-S9-C10-O11 73°; S9-C10-O11-C12 -169°; N2 on C3 equatorial; Br7 on C6 axial; S9 on C8 axial; N17 on C16 equatorial; hydrogen bond N2-H···N17 2.27 Å,0.0
2,H18-N1-N2-C3 -33°; N1-N2-C3-C4 69°; C6-C8-S9-C10 150°; C8-S9-C10-O11 -67°; S9-C10-O11-C12 143°; N2 on C3 equatorial; Br7 on C6 axial; S9 on C8 axial; N17 on C16 equatorial,4.3
3,H18-N1-N2-C3 -32°; N1-N2-C3-C4 69°; C6-C8-S9-C10 100°; C8-S9-C10-O11 -69°; S9-C10-O11-C12 177°; N2 on C3 equatorial; Br7 on C6 axial; S9 on C8 axial; N17 on C16 equatorial,4.8
4,H18-N1-N2-C3 -86°; N1-N2-C3-C4 171°; C6-C8-S9-C10 106°; C8-S9-C10-O11 71°; S9-C10-O11-C12 -148°; N2 on C3 axial; Br7 on C6 equatorial; S9 on C8 equatorial; N17 on C16 axial,9.9
5,H18-N1-N2-C3 -32°; N1-N2-C3-C4 70°; C6-C8-S9-C10 144°; C8-S9-C10-O11 97°; S9-C10-O11-C12 178°; N2 on C3 equatorial; Br7 on C6 axial; S9 on C8 axial; N17 on C16 equatorial; hydrogen bond N17-H···O11 2.24 Å,11.5

### NN[C@H]1CC[C@H](C(F)(F)F)CC[C@H]1S(=O)(=O)c1nccnn1

conformer,shape,energy above the lowest (kJ/mol)
1,H23-N1-N2-C3 -36°; N1-N2-C3-C4 145°; C5-C6-C7-F8 171°; C12-C13-S14-O15 -45°; C13-S14-C17-N18 -143°; hydrogen bond N1-H···N22 2.22 Å,0.0
2,H23-N1-N2-C3 -36°; N1-N2-C3-C4 74°; C5-C6-C7-F8 174°; C12-C13-S14-O15 89°; C13-S14-C17-N18 -136°,2.0
3,H23-N1-N2-C3 -36°; N1-N2-C3-C4 76°; C5-C6-C7-F8 172°; C12-C13-S14-O15 -37°; C13-S14-C17-N18 -134°,4.6
4,H23-N1-N2-C3 149°; N1-N2-C3-C4 -82°; C5-C6-C7-F8 -68°; C12-C13-S14-O15 50°; C13-S14-C17-N18 -43°; hydrogen bond N1-H···O15 2.24 Å,6.1
5,H23-N1-N2-C3 -87°; N1-N2-C3-C4 73°; C5-C6-C7-F8 -60°; C12-C13-S14-O15 -173°; C13-S14-C17-N18 -42°,7.4

### NN[C@H]1CC[C@H](C(F)(F)F)CC[C@@H]1S(=O)(=O)c1nccnn1

conformer,shape,energy above the lowest (kJ/mol)
1,H23-N1-N2-C3 -145°; N1-N2-C3-C4 -55°; C5-C6-C7-F8 -65°; C12-C13-S14-O15 51°; C13-S14-C17-N18 132°,0.0
2,H23-N1-N2-C3 -155°; N1-N2-C3-C4 72°; C5-C6-C7-F8 46°; C12-C13-S14-O15 180°; C13-S14-C17-N18 -163°; hydrogen bond N2-H···O15 2.18 Å,1.4
3,H23-N1-N2-C3 -82°; N1-N2-C3-C4 164°; C5-C6-C7-F8 59°; C12-C13-S14-O15 -90°; C13-S14-C17-N18 -84°,3.7
4,H23-N1-N2-C3 -154°; N1-N2-C3-C4 71°; C5-C6-C7-F8 167°; C12-C13-S14-O15 48°; C13-S14-C17-N18 -175°; hydrogen bond N2-H···O16 2.19 Å,5.3
5,H23-N1-N2-C3 -85°; N1-N2-C3-C4 67°; C5-C6-C7-F8 59°; C12-C13-S14-O15 47°; C13-S14-C17-N18 171°,6.5

### NN[C@H]1CC[C@@H](C(F)(F)F)CC[C@H]1S(=O)(=O)c1nccnn1

conformer,shape,energy above the lowest (kJ/mol)
1,H23-N1-N2-C3 -155°; N1-N2-C3-C4 70°; C5-C6-C7-F8 69°; C12-C13-S14-O15 45°; C13-S14-C17-N18 165°; hydrogen bond N2-H···O15 2.27 Å,0.0
2,H23-N1-N2-C3 34°; N1-N2-C3-C4 67°; C5-C6-C7-F8 63°; C12-C13-S14-O15 55°; C13-S14-C17-N18 149°,0.6
3,H23-N1-N2-C3 35°; N1-N2-C3-C4 67°; C5-C6-C7-F8 -177°; C12-C13-S14-O15 -56°; C13-S14-C17-N18 46°; hydrogen bond N2-H···O16 2.28 Å,4.0
4,H23-N1-N2-C3 -146°; N1-N2-C3-C4 171°; C5-C6-C7-F8 176°; C12-C13-S14-O15 -37°; C13-S14-C17-N18 -88°; hydrogen bond N1-H···O16 2.16 Å,8.0
5,H23-N1-N2-C3 -96°; N1-N2-C3-C4 -74°; C5-C6-C7-F8 -176°; C12-C13-S14-O15 73°; C13-S14-C17-N18 -137°,10.7

### NN[C@H]1CC[C@H](C(N)=O)c2ncc(NO)cc2N1

conformer,shape,energy above the lowest (kJ/mol)
1,H19-N1-N2-C3 -146°; N1-N2-C3-C4 179°; C5-C6-C7-N8 -102°; C6-C7-N8-H28 21°; C12-C13-N14-O15 151°,0.0
2,H19-N1-N2-C3 109°; N1-N2-C3-C4 -174°; C5-C6-C7-N8 -103°; C6-C7-N8-H28 -17°; C12-C13-N14-O15 -155°; hydrogen bond N8-H···N11 1.92 Å,8.3
3,H19-N1-N2-C3 -145°; N1-N2-C3-C4 -178°; C5-C6-C7-N8 166°; C6-C7-N8-H28 170°; C12-C13-N14-O15 -157°; hydrogen bond N8-H···N11 2.17 Å,8.4
4,H19-N1-N2-C3 85°; N1-N2-C3-C4 72°; C5-C6-C7-N8 175°; C6-C7-N8-H28 7°; C12-C13-N14-O15 25°; hydrogen bond N8-H···N11 2.18 Å,9.3
5,H19-N1-N2-C3 -134°; N1-N2-C3-C4 -174°; C5-C6-C7-N8 -103°; C6-C7-N8-H28 -18°; C12-C13-N14-O15 23°; hydrogen bond N8-H···N11 1.91 Å,9.6

### NN[C@H]1CC[C@@H](C(N)=O)c2ncc(NO)cc2N1

conformer,shape,energy above the lowest (kJ/mol)
1,H19-N1-N2-C3 157°; N1-N2-C3-C4 171°; C5-C6-C7-N8 165°; C6-C7-N8-H28 8°; C12-C13-N14-O15 27°,0.0
2,H19-N1-N2-C3 157°; N1-N2-C3-C4 170°; C5-C6-C7-N8 165°; C6-C7-N8-H28 172°; C12-C13-N14-O15 -29°,0.2
3,H19-N1-N2-C3 95°; N1-N2-C3-C4 179°; C5-C6-C7-N8 -161°; C6-C7-N8-H28 -28°; C12-C13-N14-O15 -152°,1.6
4,H19-N1-N2-C3 152°; N1-N2-C3-C4 67°; C5-C6-C7-N8 166°; C6-C7-N8-H28 10°; C12-C13-N14-O15 26°,3.6
5,H19-N1-N2-C3 -83°; N1-N2-C3-C4 177°; C5-C6-C7-N8 97°; C6-C7-N8-H28 24°; C12-C13-N14-O15 23°; hydrogen bond N8-H···N11 1.93 Å,7.2